Conformers, calculated (gas phase, atoms numbered as in the SMILES, hydrogens last, from a machine-learned potential, ±0.4 kJ/mol)

CC(C)C(=S)Cc1ccc(Cl)cc1

{"conformer": "1", "shape": "C1-C2-C4-S5 82°; C2-C4-C6-C7 -73°; C4-C6-C7-C8 -65°", "energy_above_the_lowest_kj_per_mol": 0.00}
{"conformer": "2", "shape": "C1-C2-C4-S5 -61°; C2-C4-C6-C7 -68°; C4-C6-C7-C8 -73°", "energy_above_the_lowest_kj_per_mol": 0.03}
{"conformer": "3", "shape": "C1-C2-C4-S5 -90°; C2-C4-C6-C7 -72°; C4-C6-C7-C8 117°", "energy_above_the_lowest_kj_per_mol": 5.55}
{"conformer": "4", "shape": "C1-C2-C4-S5 -93°; C2-C4-C6-C7 -73°; C4-C6-C7-C8 -60°", "energy_above_the_lowest_kj_per_mol": 5.72}
{"conformer": "5", "shape": "C1-C2-C4-S5 101°; C2-C4-C6-C7 -88°; C4-C6-C7-C8 -54°", "energy_above_the_lowest_kj_per_mol": 6.00}

CC(C)C(=S)Cc1ccncc1

{"conformer": "1", "shape": "C1-C2-C4-S5 91°; C2-C4-C6-C7 -77°; C4-C6-C7-C8 -68°", "energy_above_the_lowest_kj_per_mol": 0.00}
{"conformer": "2", "shape": "C1-C2-C4-S5 -45°; C2-C4-C6-C7 -72°; C4-C6-C7-C8 112°", "energy_above_the_lowest_kj_per_mol": 0.24}
{"conformer": "3", "shape": "C1-C2-C4-S5 -61°; C2-C4-C6-C7 68°; C4-C6-C7-C8 -109°", "energy_above_the_lowest_kj_per_mol": 0.26}
{"conformer": "4", "shape": "C1-C2-C4-S5 56°; C2-C4-C6-C7 67°; C4-C6-C7-C8 64°", "energy_above_the_lowest_kj_per_mol": 0.38}
{"conformer": "5", "shape": "C1-C2-C4-S5 -145°; C2-C4-C6-C7 72°; C4-C6-C7-C8 61°", "energy_above_the_lowest_kj_per_mol": 5.66}

CC(C)CC(=S)C1CC1

{"conformer": "1", "shape": "C1-C2-C4-C5 -173°; C2-C4-C5-S6 -111°; C4-C5-C7-C8 152°", "energy_above_the_lowest_kj_per_mol": 0.00}
{"conformer": "2", "shape": "C1-C2-C4-C5 176°; C2-C4-C5-S6 -79°; C4-C5-C7-C8 146°", "energy_above_the_lowest_kj_per_mol": 1.48}
{"conformer": "3", "shape": "C1-C2-C4-C5 -165°; C2-C4-C5-S6 17°; C4-C5-C7-C8 145°", "energy_above_the_lowest_kj_per_mol": 2.77}
{"conformer": "4", "shape": "C1-C2-C4-C5 60°; C2-C4-C5-S6 -98°; C4-C5-C7-C8 152°", "energy_above_the_lowest_kj_per_mol": 5.80}
{"conformer": "5", "shape": "C1-C2-C4-C5 53°; C2-C4-C5-S6 -110°; C4-C5-C7-C8 -61°", "energy_above_the_lowest_kj_per_mol": 16.76}